## Enthalpies of isomers, computed (gas phase, 298.15 K, machine-learned potential, ±0.2 kcal/mol)

### C12H15N3O2S

| isomer | ΔH relative to the lowest isomer listed (kcal/mol) |
| --- | --- |
| CS[C@@H]1[C@@H](/C=N\O)[C@@]1(C)C(=O)Nc1cccnc1 | 0.7 |
| CS[C@@H]1[C@@H](/C=N/O)[C@]1(C)C(=O)Nc1cccnc1 | 1.7 |
| CS[C@@H]1[C@@H](/C=N/O)[C@@]1(C)C(=O)Nc1cccnc1 | 0.8 |
| CS[C@@H]1[C@@H](/C=N\O)[C@]1(C)C(=O)Nc1cccnc1 | 0.0 |

### C6H10O2S

| isomer | ΔH relative to the lowest isomer listed (kcal/mol) |
| --- | --- |
| O=C(/C=C\CCO)CS | 0.3 |
| O=C(/C=C/CCO)CS | 0.0 |

### C4H8BNO5

| isomer | ΔH relative to the lowest isomer listed (kcal/mol) |
| --- | --- |
| CO/C=N\OC(=O)CB(O)O | 4.1 |
| CO/C=N/OC(=O)CB(O)O | 0.0 |

### C7H14N2O2

| isomer | ΔH relative to the lowest isomer listed (kcal/mol) |
| --- | --- |
| CN(C)[C@@H]1C[C@H](CN)C(=O)O1 | 0.0 |
| CN(C)[C@@H]1C[C@@H](CN)C(=O)O1 | 0.0 |

### C16H21N3O3

| isomer | ΔH relative to the lowest isomer listed (kcal/mol) |
| --- | --- |
| COC(=O)c1cnc2nc(CC[C@@H]3CC[C@H](C)OC3)[nH]c2c1 | 0.0 |
| COC(=O)c1cnc2nc(CC[C@@H]3CC[C@@H](C)OC3)[nH]c2c1 | 2.4 |

### C5H9NS

| isomer | ΔH relative to the lowest isomer listed (kcal/mol) |
| --- | --- |
| C=CC/C=N/CS | 0.0 |
| C=CC/C=N\CS | 2.9 |

### C6H12N2O

| isomer | ΔH relative to the lowest isomer listed (kcal/mol) |
| --- | --- |
| CC(=O)C/N=C\CCN | 3.2 |
| CC(=O)C/N=C/CCN | 0.0 |

### C9H15N5O6S2

| isomer | ΔH relative to the lowest isomer listed (kcal/mol) |
| --- | --- |
| NS(=O)(=O)CN(c1ccnc(O)n1)[C@@H]1CCO[C@@H]1S(N)(=O)=O | 2.4 |
| NS(=O)(=O)CN(c1ccnc(O)n1)[C@@H]1CCO[C@H]1S(N)(=O)=O | 0.0 |